Proton affinities (computed, gas phase, 298.15 K, ±0.019 eV)

N=C(N)CC(F)F

ion formed	atom	proton affinity (eV)
NC(=[NH2+])CC(F)F	N	9.933

N=C(N)CC1CO1

ion formed	atom	proton affinity (eV)
NC(=[NH2+])CC1CO1	N	10.222

N=C(N)CC=O

ion formed	atom	proton affinity (eV)
NC(=[NH2+])CC=O	N	10.064

N=C(N)CO

ion formed	atom	proton affinity (eV)
NC(=[NH2+])CO	N	10.056

N=C(N)C[N+](=O)[O-]

ion formed	atom	proton affinity (eV)
NC(=[NH2+])C[N+](=O)[O-]	N	9.546

N=C(N)C[SiH3]

ion formed	atom	proton affinity (eV)
NC(=[NH2+])C[SiH3]	N	10.207